## Deprotonation enthalpies (calculated, gas phase, 298.15 K, from a machine-learned potential, ±0.02 eV)

### CC(C)(C)NC(N)=S

{"ion_formed": "CC(C)(C)NC([NH-])=S", "atom": "N", "deprotonation_enthalpy_ev": 14.950}
{"ion_formed": "CC(C)(C)[N-]C(N)=S", "atom": "N", "deprotonation_enthalpy_ev": 14.977}

### CCOC1CCC1CN

{"ion_formed": "CCOC1CCC1C[NH-]", "atom": "N", "deprotonation_enthalpy_ev": 16.927}

### NC(CC=O)C[N+](=O)[O-]

{"ion_formed": "NC([CH-][N+](=O)[O-])CC=O", "atom": "C", "deprotonation_enthalpy_ev": 15.063}
{"ion_formed": "NC([CH-]C=O)C[N+](=O)[O-]", "atom": "C", "deprotonation_enthalpy_ev": 15.092}
{"ion_formed": "[NH-]C(CC=O)C[N+](=O)[O-]", "atom": "N", "deprotonation_enthalpy_ev": 16.141}

### CC(=O)NC1=CCC1

{"ion_formed": "CC(=O)[N-]C1=CCC1", "atom": "N", "deprotonation_enthalpy_ev": 15.220}
{"ion_formed": "[CH2-]C(=O)NC1=CCC1", "atom": "C", "deprotonation_enthalpy_ev": 16.010}